Bond dissociation enthalpies (calculated, isolated molecules, 298.15 K, ±2 kJ/mol)

COC(=O)c1ccc(C(N)=O)[nH]1

bond,radicals formed,bond dissociation enthalpy (kJ/mol)
C-H,COC(=O)c1[c]cc(C(N)=O)[nH]1 + [H],503.1
C-H,COC(=O)c1c[c]c(C(N)=O)[nH]1 + [H],496.9
C-C,CO[C]=O + NC(=O)c1cc[c][nH]1,487.8
N-H,COC(=O)c1ccc(C([NH])=O)[nH]1 + [H],465.5
C-C,COC(=O)c1cc[c][nH]1 + N[C]=O,463.3
C-O,C[O] + NC(=O)c1ccc([C]=O)[nH]1,422.8
C-N,COC(=O)c1ccc([C]=O)[nH]1 + [NH2],418.6
C-H,[CH2]OC(=O)c1ccc(C(N)=O)[nH]1 + [H],415.1
N-H,COC(=O)C1=CC=C(C(N)=O)[N]1 + [H],414.6
C-O,[CH3] + NC(=O)c1ccc(C([O])=O)[nH]1,374.3

c1coc(C2CN2)c1

bond,radicals formed,bond dissociation enthalpy (kJ/mol)
C-H,[c]1ccoc1C1CN1 + [H],503.1
C-H,[c]1ccc(C2CN2)o1 + [H],502.2
C-H,[c]1coc(C2CN2)c1 + [H],501.6
C-C,[c]1ccco1 + [CH]1CN1,496.9
C-H,[CH]1NC1c1ccco1 + [H],436.6
C-H,c1coc([C]2CN2)c1 + [H],406.1
N-H,c1coc(C2C[N]2)c1 + [H],399.6

OCC1CCCC(Cl)C1

bond,radicals formed,bond dissociation enthalpy (kJ/mol)
O-H,[O]CC1CCCC(Cl)C1 + [H],437.9
C-H,OCC1[CH]CCC(Cl)C1 + [H],416.7
C-H,OCC1C[CH]CC(Cl)C1 + [H],414.3
C-H,OCC1[CH]C(Cl)CCC1 + [H],412.8
C-H,OCC1CC[CH]C(Cl)C1 + [H],411.5
C-H,OC[C]1CCCC(Cl)C1 + [H],405.5
C-H,OCC1CCC[C](Cl)C1 + [H],404.3
C-H,O[CH]C1CCCC(Cl)C1 + [H],398.5
C-O,[OH] + [CH2]C1CCCC(Cl)C1,394.5
C-Cl,OCC1C[CH]CCC1 + [Cl],361.1
C-C,[CH2]O + ClC1C[CH]CCC1,359.1

CN(C[N+](=O)[O-])C(=O)CP(C)C

bond,radicals formed,bond dissociation enthalpy (kJ/mol)
C-H,[CH2]P(C)CC(=O)N(C)C[N+](=O)[O-] + [H],411.2
C-H,[CH2]N(C[N+](=O)[O-])C(=O)CP(C)C + [H],399.1
C-N,C[N]C[N+](=O)[O-] + CP(C)C[C]=O,395.4
C-H,CN([CH][N+](=O)[O-])C(=O)CP(C)C + [H],389.6
C-N,[CH3] + CP(C)CC(=O)[N]C[N+](=O)[O-],387.1
C-N,C[N]C(=O)CP(C)C + [CH2][N+](=O)[O-],381.8
C-H,CN(C[N+](=O)[O-])C(=O)[CH]P(C)C + [H],379.4
C-C,CN([C]=O)C[N+](=O)[O-] + [CH2]P(C)C,352.8
C-P,C[P]CC(=O)N(C)C[N+](=O)[O-] + [CH3],309.8
C-P,[CH2]C(=O)N(C)C[N+](=O)[O-] + C[P]C,298.8
C-N,[CH2]N(C)C(=O)CP(C)C + O=[N+][O-],232.6